Enthalpies of isomers (computed, isolated molecules, 298.15 K)

**C5H12ClNOS (±0.008 eV)**

| isomer | ΔH relative to the lowest isomer listed (eV) |
| --- | --- |
| C[S@](=O)[C@@H](CN)CCCl | 0.000 |
| C[S@](=O)[C@H](CN)CCCl | 0.034 |

**C7H14BNO3 (±0.01 eV)**

| isomer | ΔH relative to the lowest isomer listed (eV) |
| --- | --- |
| C=CCC/C(=N\CB(O)O)OC | 0.000 |
| C=CCC/C(=N/CB(O)O)OC | 0.172 |

**C6H5ClO3 (±0.02 eV)**

| isomer | ΔH relative to the lowest isomer listed (eV) |
| --- | --- |
| O=C(O)Cc1ccc(Cl)o1 | 0.000 |
| C=C/C=C(\C(=O)O)C(=O)Cl | 0.201 |
| COC(=O)c1ccc(Cl)o1 | 0.472 |